# Computed geometry (gas phase, Å, at the energy minimum)

13
C6H5NS
C -0.23 0.53 -1.91
H -1.62 -1.19 0.50
N -1.41 -1.09 -0.48
C -0.44 -0.12 -0.73
S 1.13 1.58 -1.84
H 2.26 1.61 0.33
C 0.44 -0.75 2.69
C 0.53 0.25 0.26
C 1.44 1.17 -0.21
H -2.24 -0.99 -1.03
H -0.79 0.44 -2.83
C 0.51 -0.27 1.58
H 0.40 -1.16 3.67
SMILES: C#Cc1cscc1N

40
C14H20N4OS
C -1.21 -1.67 -0.47
H 7.04 0.59 2.52
C -0.83 0.38 -1.87
H -2.20 -3.57 0.01
C -3.26 -2.30 -1.44
C 0.80 -0.31 -0.13
H 0.31 -2.05 1.03
H -2.19 1.35 -3.20
C -2.69 0.49 -0.36
N 1.70 0.28 0.83
H -1.01 2.46 -2.51
C 3.65 1.38 2.67
C -0.22 -1.21 0.58
O -2.70 -1.17 -2.13
S 5.11 1.78 3.49
H -3.20 -3.15 -2.12
H -0.70 -0.64 1.38
N 0.10 0.78 -0.81
N 5.25 0.10 1.55
C 5.98 0.71 2.42
C -2.59 1.84 -1.11
H 1.36 -0.94 -0.85
H -0.35 -0.14 -2.70
N 2.43 1.85 3.04
H -3.72 0.14 -0.29
H -3.57 2.19 -1.46
H -2.30 0.59 0.65
H -2.95 -2.13 0.72
H 0.78 1.43 -1.17
H -2.19 2.60 -0.45
H -0.64 -2.19 -1.25
C -2.43 -2.52 -0.16
C 2.93 -0.06 0.76
H -4.31 -2.11 -1.22
H 1.70 1.63 2.36
C -1.64 1.60 -2.29
H 2.38 2.75 3.49
C 3.92 0.47 1.67
C -1.86 -0.50 -1.19
H 3.30 -0.75 -0.00
SMILES: Nc1scnc1/C=N/[C@H]1C[C@H]2CCO[C@@]23CCC[C@H]3N1